Bond dissociation enthalpies, computed (gas phase, 298.15 K, some bonds left out, ±0.5 kcal/mol)

CNCOc1nnno1:

bond: radicals formed | bond dissociation enthalpy (kcal/mol)
- C-O: [CH2]NC + [O]c1nnno1 | 76.9
- C-N: methyl radical, [CH3] + [NH]COc1nnno1 | 88.5
- C-N: C[NH] + [CH2]Oc1nnno1 | 92.7
- C-H: [CH2]NCOc1nnno1 + hydrogen atom, [H] | 94.5
- C-H: CN[CH]Oc1nnno1 + hydrogen atom, [H] | 100.3
- N-H: C[N]COc1nnno1 + hydrogen atom, [H] | 101.0

C=CCC=CCS:

- C-S: [CH2]C=CCC=C + sulfanyl radical, [SH] | 60.6
- C-H: C=C[CH]C=CCS + hydrogen atom, [H] | 76.1
- C-H: C=CCC=C[CH]S + hydrogen atom, [H] | 82.8
- C-C: vinyl radical, [CH]=C + [CH2]C=CCS | 85.4
- C-C: allyl radical, [CH2]C=C + [CH]=CCS | 86.7
- S-H: C=CCC=CC[S] + hydrogen atom, [H] | 87.6
- C-C: [CH]=CCC=C + [CH2]S | 95.4
- C-H: C=[C]CC=CCS + hydrogen atom, [H] | 108.1
- C-H: C=CC[C]=CCS + hydrogen atom, [H] | 108.8
- C-H: C=CCC=[C]CS + hydrogen atom, [H] | 110.2
- C-H: [CH]=CCC=CCS + hydrogen atom, [H] | 111.6

C=CCC(CC=C)=NO:

- N-O: C=CCC(=[N])CC=C + hydroxyl radical, [OH] | 61.7
- C-H: C=C[CH]C(CC=C)=NO + hydrogen atom, [H] | 79.6
- C-C: allyl radical, [CH2]C=C + C=CC[C]=NO | 82.7
- O-H: C=CCC(CC=C)=N[O] + hydrogen atom, [H] | 85.1
- C-C: vinyl radical, [CH]=C + [CH2]C(CC=C)=NO | 88.1
- C-H: C=[C]CC(CC=C)=NO + hydrogen atom, [H] | 108.3
- C-H: [CH]=CCC(CC=C)=NO + hydrogen atom, [H] | 111.2

CS(=O)(=O)C1COC1=O:

- C-S: C[S](=O)=O + O=C1[CH]CO1 | 68.3
- C-S: methyl radical, [CH3] + O=C1OCC1[S](=O)=O | 75.4
- C-H: CS(=O)(=O)[C]1COC1=O + hydrogen atom, [H] | 102.1
- C-H: CS(=O)(=O)C1[CH]OC1=O + hydrogen atom, [H] | 102.4
- C-H: [CH2]S(=O)(=O)C1COC1=O + hydrogen atom, [H] | 104.7

COc1cc[nH]c1F:

- C-O: methyl radical, [CH3] + [O]c1cc[nH]c1F | 54.9
- N-H: COC1=C(F)[N]C=C1 + hydrogen atom, [H] | 77.6
- C-H: [CH2]Oc1cc[nH]c1F + hydrogen atom, [H] | 96.9
- C-O: methoxy radical, C[O] + Fc1[c]cc[nH]1 | 102.2
- C-H: COc1c[c][nH]c1F + hydrogen atom, [H] | 119.2
- C-H: COc1[c]c[nH]c1F + hydrogen atom, [H] | 119.5
- C-F: COc1[c][nH]cc1 + fluorine atom, [F] | 123.4

OCC(F)Cl:

- C-Cl: OC[CH]F + chlorine atom, [Cl] | 86.4
- C-C: [CH2]O + F[CH]Cl | 89.3
- C-H: O[CH]C(F)Cl + hydrogen atom, [H] | 95.0
- C-O: hydroxyl radical, [OH] + [CH2]C(F)Cl | 95.2
- C-H: OC[C](F)Cl + hydrogen atom, [H] | 100.0
- O-H: [O]CC(F)Cl + hydrogen atom, [H] | 107.4
- C-F: OC[CH]Cl + fluorine atom, [F] | 112.6

isopropenylcyclopentane, C=C(C)C1CCCC1:

- C-H: C=C(C)[C]1CCCC1 + hydrogen atom, [H] | 81.7
- C-H: [CH2]C(=C)C1CCCC1 + hydrogen atom, [H] | 88.6
- C-C: C=[C]C + [CH]1CCCC1 | 94.4
- C-H: C=C(C)C1[CH]CCC1 + hydrogen atom, [H] | 96.4
- C-H: C=C(C)C1C[CH]CC1 + hydrogen atom, [H] | 96.5
- C-C: C=[C]C1CCCC1 + methyl radical, [CH3] | 98.7
- C-H: [CH]=C(C)C1CCCC1 + hydrogen atom, [H] | 111.7